## Computed proton affinities (isolated molecules, 298.15 K, machine-learned potential, ±0.5 kcal/mol)

### CCC(=O)NCN(C)C

ion formed: atom | proton affinity (kcal/mol)
- CCC(=O)NC[NH+](C)C: N | 233.7

### CCC(=O)NCO

- CCC(=[OH+])NCO: O | 210.9

### CCC(=O)NCSC

- CCC(=[OH+])NCSC: O | 215.4
- CCC(=O)NC[SH+]C: S | 203.9

### CCCC(=O)NC

- CCCC(=[OH+])NC: O | 216.0

### CCCC(=O)NCC

- CCCC(=[OH+])NCC: O | 217.4

### CCCC(=O)NCC#N

- CCCC(=[OH+])NCC#N: O | 204.9

### CCCC(=O)NCC=O

- CCCC(=[OH+])NCC=O: O | 213.9

### CCCC(=O)NCCO

- CCCC(=[OH+])NCCO: O | 222.2

### CCCC(=O)NCN

- CCCC(=[OH+])NCN: O | 221.7
- CCCC(=O)NC[NH3+]: N | 221.6

### CCCC(=O)NCO

- CCCC(=[OH+])NCO: O | 211.7

### CCCNC(=O)CC#N

- CCCNC(=[OH+])CC#N: O | 203.0
- CCCNC(=O)CC#[NH+]: N | 187.9

### CCCNC(=O)CCC

- CCCNC(=[OH+])CCC: O | 218.0